## Conformers (calculated, isolated molecules, atoms numbered as in the SMILES, hydrogens last, ±0.004 eV)

### CO[C@H](C)Oc1cncnc1

conformer	shape	energy above the lowest (eV)
1	C1-O2-C3-C4 56°; O2-C3-O5-C6 -68°; C3-O5-C6-C7 -172°	0.000
2	C1-O2-C3-C4 -174°; O2-C3-O5-C6 66°; C3-O5-C6-C7 154°	0.020
3	C1-O2-C3-C4 -172°; O2-C3-O5-C6 -155°; C3-O5-C6-C7 -9°	0.046
4	C1-O2-C3-C4 -84°; O2-C3-O5-C6 -71°; C3-O5-C6-C7 6°	0.073

### O=C(C[C@H]1CCCCN1)c1ccnnn1

conformer	shape	energy above the lowest (eV)
1	O1-C2-C3-C4 -84°; C2-C3-C4-C5 -179°; O1-C2-C10-C11 6°; C3 on C4 equatorial	0.000
2	O1-C2-C3-C4 0°; C2-C3-C4-C5 173°; O1-C2-C10-C11 0°; C3 on C4 equatorial	0.004
3	O1-C2-C3-C4 118°; C2-C3-C4-C5 -167°; O1-C2-C10-C11 -16°; C3 on C4 equatorial	0.013
4	O1-C2-C3-C4 -6°; C2-C3-C4-C5 -67°; O1-C2-C10-C11 -2°; C3 on C4 equatorial; hydrogen bond N9-H···O1 2.24 Å	0.081
5	O1-C2-C3-C4 8°; C2-C3-C4-C5 71°; O1-C2-C10-C11 0°; C3 on C4 equatorial	0.085

### C(=N/c1ccccc1)/[C@H]1CCCCCNC1

conformer	shape	energy above the lowest (eV)
1	C1-N2-C3-C4 -93°; N2-C1-C9-C10 139°	0.000
2	C1-N2-C3-C4 -111°; N2-C1-C9-C10 104°	0.026
3	C1-N2-C3-C4 68°; N2-C1-C9-C10 110°	0.027
4	C1-N2-C3-C4 85°; N2-C1-C9-C10 117°	0.039
5	C1-N2-C3-C4 -90°; N2-C1-C9-C10 122°	0.053

### C(=N\c1ccccc1)/[C@H]1CCCCCNC1

conformer	shape	energy above the lowest (eV)
1	C1-N2-C3-C4 48°; N2-C1-C9-C10 -122°	0.000
2	C1-N2-C3-C4 -136°; N2-C1-C9-C10 122°	0.024
3	C1-N2-C3-C4 -48°; N2-C1-C9-C10 113°	0.062
4	C1-N2-C3-C4 -138°; N2-C1-C9-C10 -36°	0.086
5	C1-N2-C3-C4 48°; N2-C1-C9-C10 130°	0.087

### CC(C)[C@H]1C[C@H](C(F)(F)F)C(=O)O1

conformer	shape	energy above the lowest (eV)
1	C1-C2-C4-C5 -177°; C5-C6-C7-F8 -178°	0.000
2	C1-C2-C4-C5 63°; C5-C6-C7-F8 -57°	0.033
3	C1-C2-C4-C5 180°; C5-C6-C7-F8 -63°	0.037
4	C1-C2-C4-C5 -53°; C5-C6-C7-F8 56°	0.040
5	C1-C2-C4-C5 70°; C5-C6-C7-F8 56°	0.041

### CC(C)[C@H]1C[C@@H](C(F)(F)F)C(=O)O1

conformer	shape	energy above the lowest (eV)
1	C1-C2-C4-C5 -176°; C5-C6-C7-F8 -175°	0.000
2	C1-C2-C4-C5 -61°; C5-C6-C7-F8 -56°	0.029
3	C1-C2-C4-C5 -62°; C5-C6-C7-F8 63°	0.036